**Conformers (calculated, gas phase, atoms numbered as in the SMILES, hydrogens last, ±0.004 eV)**

CCO[C@@H]1CCCC[C@H](S(C)(=O)=O)c2nccnc21:

conformer  shape                                                      ΔE (eV)
1          C1-C2-O3-C4 180°; C2-O3-C4-C5 -168°; C8-C9-S10-C11 -55°    0.000
2          C1-C2-O3-C4 80°; C2-O3-C4-C5 -171°; C8-C9-S10-C11 -55°     0.068
3          C1-C2-O3-C4 -68°; C2-O3-C4-C5 -152°; C8-C9-S10-C11 -55°    0.080
4          C1-C2-O3-C4 -179°; C2-O3-C4-C5 -168°; C8-C9-S10-C11 -163°  0.105
5          C1-C2-O3-C4 -179°; C2-O3-C4-C5 -170°; C8-C9-S10-C11 -169°  0.114

CCOC1CCCCC1:

conformer  shape                                                     ΔE (eV)
1          C1-C2-O3-C4 178°; C2-O3-C4-C5 -162°; O3 on C4 equatorial  0.000
2          C1-C2-O3-C4 -178°; C2-O3-C4-C5 -77°; O3 on C4 axial       0.009
3          C1-C2-O3-C4 -85°; C2-O3-C4-C5 -84°; O3 on C4 equatorial   0.049
4          C1-C2-O3-C4 175°; C2-O3-C4-C5 59°; O3 on C4 equatorial    0.089
5          C1-C2-O3-C4 -71°; C2-O3-C4-C5 92°; O3 on C4 equatorial    0.197

CCO[C@@H]1CCCC[C@@H]1C(=O)OC:

conformer  shape                                                                                                                ΔE (eV)
1          C1-C2-O3-C4 -178°; C2-O3-C4-C5 -84°; C8-C9-C10-O11 6°; C9-C10-O12-C13 179°; O3 on C4 axial; C10 on C9 equatorial     0.000
2          C1-C2-O3-C4 -86°; C2-O3-C4-C5 -89°; C8-C9-C10-O11 -179°; C9-C10-O12-C13 -179°; O3 on C4 axial; C10 on C9 equatorial  0.043
3          C1-C2-O3-C4 71°; C2-O3-C4-C5 -111°; C8-C9-C10-O11 -160°; C9-C10-O12-C13 178°; O3 on C4 axial; C10 on C9 equatorial   0.062
4          C1-C2-O3-C4 -172°; C2-O3-C4-C5 -70°; C8-C9-C10-O11 104°; C9-C10-O12-C13 -180°; O3 on C4 equatorial; C10 on C9 axial  0.139

CCO[C@@H]1CCCC[C@@H]1C(F)(F)F:

conformer  shape                                                                                          ΔE (eV)
1          C1-C2-O3-C4 180°; C2-O3-C4-C5 -84°; C8-C9-C10-F11 -172°; O3 on C4 axial; C10 on C9 equatorial  0.000
2          C1-C2-O3-C4 -84°; C2-O3-C4-C5 -90°; C8-C9-C10-F11 67°; O3 on C4 axial; C10 on C9 equatorial    0.036
3          C1-C2-O3-C4 178°; C2-O3-C4-C5 -161°; C8-C9-C10-F11 165°; O3 on C4 equatorial; C10 on C9 axial  0.109
4          C1-C2-O3-C4 -172°; C2-O3-C4-C5 -73°; C8-C9-C10-F11 -73°; O3 on C4 equatorial; C10 on C9 axial  0.154
5          C1-C2-O3-C4 84°; C2-O3-C4-C5 -156°; C8-C9-C10-F11 45°; O3 on C4 equatorial; C10 on C9 axial    0.172